**Computed bond dissociation enthalpies (gas phase, 298.15 K, ±1.9 kJ/mol)**

**OCC(F)CB(O)O**

bond	radicals formed	bond dissociation enthalpy (kJ/mol)
C-O	[OH] + [CH2]C(F)CB(O)O	399
C-C	[CH2]O + OB(O)C[CH]F	372
C-F	OC[CH]CB(O)O + [F]	471
C-C	OC[CH]F + [CH2]B(O)O	376
C-B	[CH2]C(F)CO + O[B]O	442
B-O	O[B]CC(F)CO + [OH]	628
O-H	[O]CC(F)CB(O)O + [H]	447
C-H	O[CH]C(F)CB(O)O + [H]	398
C-H	OC[C](F)CB(O)O + [H]	401
C-H	OCC(F)[CH]B(O)O + [H]	408
O-H	[O]B(O)CC(F)CO + [H]	484

**OCC(F)CC(F)(F)F**

bond	radicals formed	bond dissociation enthalpy (kJ/mol)
C-O	[OH] + [CH2]C(F)CC(F)(F)F	402
C-C	[CH2]O + F[CH]CC(F)(F)F	372
C-F	OC[CH]CC(F)(F)F + [F]	476
C-C	OC[CH]F + [CH2]C(F)(F)F	392
C-C	[CH2]C(F)CO + F[C](F)F	417
C-F	OCC(F)C[C](F)F + [F]	532
O-H	[O]CC(F)CC(F)(F)F + [H]	448
C-H	O[CH]C(F)CC(F)(F)F + [H]	403
C-H	OC[C](F)CC(F)(F)F + [H]	418
C-H	OCC(F)[CH]C(F)(F)F + [H]	433

**OCC(F)CO**

bond	radicals formed	bond dissociation enthalpy (kJ/mol)
C-O	[OH] + [CH2]C(F)CO	396
C-C	[CH2]O + OC[CH]F	375
C-F	OC[CH]CO + [F]	483
O-H	[O]CC(F)CO + [H]	444
C-H	O[CH]C(F)CO + [H]	385
C-H	OC[C](F)CO + [H]	416